## Computed proton affinities of C1COC2SCNC2C1 (gas phase, 298.15 K, ±0.5 kcal/mol)

| ion formed | atom | proton affinity (kcal/mol) |
| --- | --- | --- |
| C1COC2SC[NH2+]C2C1 | N | 222.1 |
| C1C[OH+]C2SCNC2C1 | O | 205.5 |
| C1COC2[SH+]CNC2C1 | S | 204.7 |